Calculated reaction enthalpies from bond strengths (gas phase, 298.15 K, bond dissociation enthalpies in kJ/mol, machine-learned potential, ±2 kJ/mol):

NC(=O)CC=NCc1ccccc1 + C (methane) -> CN=CCC(N)=O + Cc1ccccc1 (toluene)
Broken: N-C in NC(=O)CC=NCc1ccccc1 270, C-H in C (methane) 438
Formed: N-C in CN=CCC(N)=O 321, C-H in Cc1ccccc1 (toluene) 375
ΔH = 708 - 696 = 12 kJ/mol

NCCC=NCBr + O (water) -> NO (hydroxylamine) + CCC=NCBr
Broken: N-C in NCCC=NCBr 361, O-H in O (water) 496
Formed: N-O in NO (hydroxylamine) 266, C-H in CCC=NCBr 427
ΔH = 857 - 693 = 164 kJ/mol

NCCC=NCCN + Cl (hydrogen chloride) -> NCCN=CC(Cl)CN + [H][H] (hydrogen)
Broken: C-H in NCCC=NCCN 373, Cl-H in Cl (hydrogen chloride) 431
Formed: C-Cl in NCCN=CC(Cl)CN 314, H-H in [H][H] (hydrogen) 435
ΔH = 804 - 749 = 55 kJ/mol